# Bond dissociation enthalpy by substituent, computed (isolated molecules, 298.15 K, ±1.8 kJ/mol)

substituent	molecule	product	bond dissociation enthalpy (kJ/mol)
chloro	CC#C[SiH2]CCl	CC#C[SiH]CCl + [H]	384.8
formyl	CC#C[SiH2]CC=O	CC#C[SiH]CC=O + [H]	381.7
H	CC#C[SiH2]C	CC#C[SiH]C + [H]	385.0
4-cyanophenyl	CC#C[SiH2]Cc1ccc(C#N)cc1	CC#C[SiH]Cc1ccc(C#N)cc1 + [H]	383.1
acetoxy	CC#C[SiH2]COC(C)=O	CC#C[SiH]COC(C)=O + [H]	385.4
hydroxymethyl	CC#C[SiH2]CCO	CC#C[SiH]CCO + [H]	383.8